**Torsional profiles (calculated, gas phase, the rest relaxed at each angle, atoms numbered as in the SMILES, hydrogens last, machine-learned potential, ±0.1 kcal/mol)**

N#Cc1ccc(C[SiH3])cc1:

C5-C6-C7-Si8 angle (degrees): torsional energy (kcal/mol)
- 0: 2.6
- 30: 2.0
- 60: 0.6
- 90: 0.0
- 120: 0.7
- 150: 2.0
- 180: 2.6
- 210: 2.0
- 240: 0.7
- 270: 0.0
- 300: 0.6
- 330: 2.0

CC=C=Cc1ccc(Cl)cc1:

C3-C4-C5-C6 angle (degrees): torsional energy (kcal/mol)
- 0: 0.0
- 30: 0.8
- 60: 3.1
- 90: 4.6
- 120: 3.1
- 150: 0.8
- 180: 0.0
- 210: 0.8
- 240: 3.1
- 270: 4.6
- 300: 3.1
- 330: 0.8

C#CCC=O:

C2-C3-C4-O5 angle (degrees): torsional energy (kcal/mol)
- 0: 0.9
- 30: 1.7
- 60: 2.6
- 90: 1.5
- 120: 0.2
- 150: 0.0
- 180: 0.2
- 210: 0.0
- 240: 0.2
- 270: 1.5
- 300: 2.6
- 330: 1.7

CCCC(Br)=C=O:

C2-C3-C4-Br5 angle (degrees): torsional energy (kcal/mol)
- 0: 3.5
- 30: 1.8
- 60: 0.0
- 90: 0.9
- 120: 2.1
- 150: 1.1
- 180: 0.2
- 210: 1.1
- 240: 2.1
- 270: 0.9
- 300: 0.0
- 330: 1.8